**Isomers, computed (isolated molecules, 298.15 K)**

**C11H9F3O (±0.2 kcal/mol)**

isomer: ΔH relative to the lowest isomer listed (kcal/mol)
FC(F)(F)c1cccc(/C=C/[C@@H]2CO2)c1: 0.0
FC(F)(F)c1cccc(/C=C\[C@@H]2CO2)c1: 2.0

**C11H17NO2S (±0.7 kcal/mol)**

CC(C)CNS(=O)(=O)Cc1ccccc1: 0.0
CCCNS(=O)(=O)CCc1ccccc1: 0.4
CCCS(=O)(=O)NCCc1ccccc1: 0.7
CC(C)CS(=O)(=O)NCc1ccccc1: 1.1
CC(C)c1cccc(NCS(C)(=O)=O)c1: 5.2
CC(C)CNc1cccc(S(C)(=O)=O)c1: 6.0
CN(C)c1cccc(CCS(C)(=O)=O)c1: 12.5
CN(C)CCc1cccc(S(C)(=O)=O)c1: 18.2

**C6H10O2 (±0.18 kcal/mol)**

C1C[C@@H]2OCC[C@@H]2O1: 0.0
C1C[C@H]2OCC[C@@H]2O1: 17.5

**C3H2N2O3S (±0.4 kcal/mol)**

O=[N+]([O-])c1csc(O)n1: 0.0
O=[N+]([O-])c1nc(O)cs1: 3.5
O=[N+]([O-])c1coc(S)n1: 14.3
O=[N+]([O-])c1cc(S)on1: 40.7
O=[N+]([O-])c1cc(S)no1: 41.1